Ag14 clusters (from a machine-learned potential, ±0.5 kcal/mol), calculated:

| isomer | shape | neighbours per atom | mean bond (Å) | relative energy (kcal/mol) |
| --- | --- | --- | --- | --- |
| A | compact | 6.0 | 2.81 | 0 |
| B | flattened | 5.7 | 2.80 | 1 |
| C | flattened | 5.6 | 2.80 | 3 |
| D | compact | 5.9 | 2.81 | 7 |
| E | flattened | 5.7 | 2.81 | 7 |
| F | compact | 5.9 | 2.82 | 9 |

Isomer A (Å):
Ag (-2.27, 0.71, -0.40); Ag (-3.88, -1.06, 0.91); Ag (-1.20, -1.60, 0.80); Ag (0.31, 0.98, 0.42); Ag (0.63, -0.49, 2.66); Ag (2.42, 0.34, -1.40); Ag (2.88, 0.47, 1.34); Ag (1.48, -1.63, 0.17); Ag (1.72, -1.94, -2.81); Ag (-0.29, -3.09, -1.28); Ag (-2.72, -1.76, -1.59); Ag (-0.27, -0.34, -1.92); Ag (-1.95, 0.50, 2.35); Ag (-0.97, -2.22, -3.79)

Isomer B (Å):
Ag (-0.38, -2.94, 1.72); Ag (-0.07, 2.56, -2.87); Ag (2.64, 1.06, 1.70); Ag (-0.06, 1.47, 1.51); Ag (-2.73, -0.99, -1.57); Ag (-2.85, -3.08, 0.32); Ag (-2.18, 0.90, -3.44); Ag (0.81, -0.77, 2.86); Ag (-1.61, -0.67, 0.96); Ag (1.46, 1.83, -0.73); Ag (0.07, -0.17, -2.25); Ag (-1.51, 1.47, -0.77); Ag (-0.52, -2.50, -0.99); Ag (1.20, -0.78, 0.20)

Isomer C (Å):
14
Ag14
Ag     -2.664     -0.143      0.124
Ag     -0.134      2.638     -2.980
Ag      2.327      1.005      1.701
Ag     -0.430      0.772      1.513
Ag     -3.224     -2.909      0.202
Ag     -3.721     -1.472     -2.067
Ag     -2.122      0.587     -2.744
Ag      1.127     -1.129      2.908
Ag     -1.043     -1.993      1.529
Ag      1.323      1.996     -0.595
Ag      0.517      0.072     -2.336
Ag     -1.392      2.118     -0.620
Ag     -1.083     -1.837     -1.299
Ag      1.150     -0.923      0.091

---

Li clusters, the lowest found of each size (errors not measured):

- Li4: shape flat, energy per atom above Li16 39 kJ/mol
- Li6: shape compact, energy per atom above Li16 24 kJ/mol
- Li8: shape round, energy per atom above Li16 14 kJ/mol
- Li10: shape long, energy per atom above Li16 10 kJ/mol
- Li12: shape compact, energy per atom above Li16 7 kJ/mol
- Li14: shape compact, energy per atom above Li16 2 kJ/mol
- Li16: shape compact, energy per atom above Li16 0 kJ/mol

---

Na16 clusters (±0.5 kcal/mol):

| isomer | shape | neighbours per atom | mean bond (Å) | relative energy (kcal/mol) |
| --- | --- | --- | --- | --- |
| A | compact | 6.1 | 3.64 | 0 |
| B | compact | 6.2 | 3.64 | 1 |
| C | compact | 6.1 | 3.63 | 1 |

Isomer A (Å):
Na (-3.78, -2.30, 1.22); Na (2.19, 0.60, -0.66); Na (1.90, -0.77, 2.68); Na (3.43, 2.46, 2.17); Na (1.57, -3.38, -0.01); Na (-3.36, -0.82, -2.21); Na (-4.00, 2.71, -2.75); Na (-0.67, 1.87, -2.12); Na (1.75, 4.02, -0.82); Na (-0.83, -0.87, 0.38); Na (-0.81, -3.59, 2.59); Na (0.16, -1.75, -2.87); Na (-1.83, 4.62, -0.17); Na (-3.27, 1.58, 0.60); Na (-1.70, -4.11, -1.16); Na (-0.10, 2.36, 1.89)

Isomer B (Å):
Na 2.079 -4.314 1.525
Na 1.682 2.490 -3.922
Na -1.608 -3.462 1.731
Na 3.444 -1.412 -0.017
Na 2.600 -1.009 -3.474
Na 3.432 -4.258 -2.081
Na 4.651 1.369 -1.944
Na -2.061 -0.044 0.544
Na 0.759 -0.836 2.305
Na 6.265 -0.207 0.967
Na 1.110 1.237 -0.577
Na -1.077 0.081 -3.030
Na -2.766 -2.936 -1.770
Na 5.991 -2.007 -2.466
Na 0.374 -2.423 -0.974
Na 5.752 -3.940 0.644

Isomer C (Å):
Na 2.502 2.222 2.633
Na -0.051 4.261 -2.770
Na -1.917 -0.607 -0.037
Na -3.704 -3.334 -0.878
Na -0.098 -3.167 -1.727
Na -0.495 0.167 3.246
Na -3.197 2.141 1.856
Na -0.676 3.814 3.580
Na -1.270 1.867 -5.283
Na 0.568 0.183 -2.745
Na -2.632 2.150 -1.929
Na -1.013 -3.301 1.833
Na 0.153 2.332 0.298
Na -1.728 5.142 0.429
Na 1.582 -0.942 0.497
Na -2.603 -1.168 -3.499

---

Se5 clusters (from a machine-learned potential, ±0.05 eV):

isomer: A, B, C
shape: flattened, flat, long
neighbours per atom: 2.0, 1.6, 1.6
mean bond (Å): 2.34, 2.28, 2.29
relative energy (eV): 0.0, 1.2, 1.3

Isomer A (Å):
Se -2.219 0.020 -1.260
Se -0.142 -0.822 -0.323
Se -1.589 0.380 -3.438
Se 0.521 1.299 -3.039
Se 1.216 -0.757 -2.175

Isomer B (Å):
atom,x,y,z
Se,1.056,-2.643,1.869
Se,-0.070,-0.589,1.553
Se,-0.596,-0.563,-0.594
Se,1.892,-5.373,-0.285
Se,0.900,-3.399,-0.345

Isomer C (Å):
5
Se5
Se      1.780      1.840      0.683
Se     -1.132     -1.970     -0.272
Se     -0.351      1.257      0.577
Se     -0.668      0.040     -1.423
Se     -3.247     -2.494     -0.651

---

Si13 clusters (from a machine-learned potential, ±0.5 kcal/mol):

| isomer | shape | relative energy (kcal/mol) |
| --- | --- | --- |
| A | compact | 0 |
| B | compact | 2 |
| C | compact | 2 |
| D | compact | 6 |
| E | compact | 6 |
| F | compact | 8 |
| G | compact | 9 |

Isomer A (Å):
Si (2.11, -1.42, 1.75); Si (0.18, 1.24, -0.55); Si (-0.63, 1.29, 2.83); Si (-1.60, -0.57, -0.72); Si (-1.49, -0.25, 4.49); Si (-1.75, 1.58, 0.77); Si (0.15, -0.36, -2.36); Si (0.64, -1.24, -0.17); Si (1.23, 0.69, 1.50); Si (-3.60, 0.28, 0.35); Si (-0.07, -1.19, 2.79); Si (-2.31, -0.52, 2.24); Si (-1.26, -2.37, 0.96)

Isomer B (Å):
Si 0.226 1.796 3.336
Si -3.215 2.473 0.977
Si 0.555 2.189 0.840
Si -1.119 3.539 4.198
Si -1.043 5.972 1.274
Si -2.769 2.021 3.444
Si -0.960 5.861 3.776
Si 0.464 4.026 2.336
Si 1.000 6.319 2.501
Si -2.915 6.613 2.643
Si -1.407 0.886 1.751
Si -1.239 3.729 0.514
Si -2.743 4.267 2.452

Isomer C (Å):
atom,x,y,z
Si,-1.344,0.500,-0.139
Si,0.963,1.361,-0.150
Si,-0.946,4.147,1.736
Si,2.750,4.466,0.817
Si,1.058,5.066,2.619
Si,-1.026,2.743,-0.442
Si,0.570,5.489,0.043
Si,1.339,2.476,1.886
Si,2.883,3.568,3.110
Si,-1.702,5.017,-0.300
Si,2.082,6.772,1.233
Si,-0.901,1.756,1.901
Si,1.477,3.531,-1.072

---

Zn8 clusters (±0.5 kcal/mol):

isomer: A, B, C, D
shape: compact, compact, compact, round
relative energy (kcal/mol): 0, 1, 3, 4

Isomer A (Å):
atom,x,y,z
Zn,0.372,0.733,0.790
Zn,-0.800,2.166,-1.076
Zn,2.328,-1.017,1.260
Zn,0.063,-2.081,0.355
Zn,-2.126,-0.263,-0.674
Zn,0.062,-1.002,2.776
Zn,-1.323,-2.699,-1.786
Zn,0.052,-0.291,-2.091

Isomer B (Å):
Zn (-0.42, 0.44, 1.30); Zn (0.21, -1.48, 3.03); Zn (0.23, -2.71, -1.89); Zn (0.47, 2.34, -0.32); Zn (1.00, -2.10, 0.57); Zn (-1.91, 1.08, -0.80); Zn (0.41, -0.10, -1.37); Zn (2.66, -1.54, -1.42)

Isomer C (Å):
Zn (-0.99, 0.50, -0.01); Zn (-0.29, -1.03, 2.02); Zn (3.05, -0.49, 0.59); Zn (0.85, -1.95, -0.38); Zn (-1.75, -2.04, -0.08); Zn (2.79, -1.34, -2.01); Zn (1.15, 1.59, 1.60); Zn (1.68, 0.92, -1.17)